# Computed vibrations (gas phase, harmonic)

## C=C(C)COC(=O)/C=C\C(=O)O, C8H10O4

Harmonic vibrations (cm^-1): 22, 43, 60, 89, 94, 160, 185, 187, 286, 321, 322, 340, 399, 445, 538, 597, 602, 631, 726, 793, 804, 844, 865, 878, 896, 939, 969, 983, 998, 1024, 1030, 1065, 1085, 1220, 1264, 1276, 1328, 1333, 1397, 1421, 1443, 1462, 1466, 1487, 1501, 1508, 1681, 1714, 1737, 1799, 3036, 3062, 3102, 3128, 3138, 3149, 3189, 3205, 3240, 3385
Zero-point energy: 453.9 kJ/mol
Entropy at 298.15 K (vibrations below 60 cm^-1 counted as 60): 466.5 J/(mol K)
Rotational constants (GHz): 3.201, 0.342, 0.324

## C=C(C)COC(=O)/C=C\C(F)F, C8H10F2O2

Harmonic vibrations (cm^-1): 17, 28, 48, 57, 86, 147, 153, 184, 256, 276, 300, 379, 397, 436, 470, 503, 558, 626, 724, 727, 770, 844, 851, 934, 944, 978, 1000, 1015, 1027, 1064, 1085, 1087, 1096, 1129, 1238, 1258, 1264, 1327, 1363, 1400, 1400, 1421, 1456, 1467, 1486, 1502, 1509, 1713, 1722, 1779, 3036, 3058, 3102, 3122, 3136, 3148, 3178, 3195, 3209, 3238
Zero-point energy: 448.1 kJ/mol
Entropy at 298.15 K (vibrations below 60 cm^-1 counted as 60): 478.0 J/(mol K)
Rotational constants (GHz): 2.893, 0.312, 0.305

## C=C(C)COC(=O)/C=C/C(N)=O, C8H11NO3

Harmonic vibrations (cm^-1): 27, 42, 58, 66, 107, 134, 156, 158, 182, 228, 232, 296, 320, 395, 437, 497, 556, 565, 609, 670, 726, 746, 784, 858, 906, 918, 932, 969, 989, 1001, 1004, 1036, 1064, 1086, 1095, 1193, 1262, 1277, 1321, 1337, 1389, 1406, 1421, 1459, 1486, 1502, 1508, 1630, 1710, 1713, 1764, 1777, 3036, 3055, 3102, 3119, 3135, 3148, 3178, 3214, 3238, 3613, 3755
Zero-point energy: 482.1 kJ/mol
Entropy at 298.15 K (vibrations below 60 cm^-1 counted as 60): 490.8 J/(mol K)
Rotational constants (GHz): 2.562, 0.319, 0.296

## C=C(C)COC(=O)/C=C/Cl, C7H9ClO2

Harmonic vibrations (cm^-1): 38, 45, 77, 92, 164, 182, 187, 233, 252, 314, 386, 403, 457, 553, 719, 724, 726, 853, 863, 884, 932, 968, 970, 990, 1001, 1038, 1064, 1086, 1188, 1263, 1283, 1321, 1338, 1404, 1421, 1459, 1486, 1502, 1509, 1664, 1713, 1776, 3036, 3056, 3102, 3119, 3135, 3147, 3222, 3223, 3237
Zero-point energy: 387.6 kJ/mol
Entropy at 298.15 K (vibrations below 60 cm^-1 counted as 60): 444.4 J/(mol K)
Rotational constants (GHz): 3.276, 0.373, 0.351